**Enthalpies of isomers (computed, gas phase, 298.15 K)**

**C13H15NO2 (±3 kJ/mol)**

isomer: enthalpy above the lowest of these (kJ/mol)
C=C(C)CC(=O)/N=C/c1ccc(OC)cc1: 140.9
COc1ccc(/C=N/C(=O)CC2CC2)cc1: 179.9
COc1ccc(CC(=O)/N=C\C2CC2)cc1: 183.9
C[C@@H](CCC#N)OC(=O)Cc1ccccc1: 0.0
CC#CCNC(=O)Cc1ccc(OC)cc1: 190.8
C#CC[C@@H](C)OC(=O)Cc1ccc(N)cc1: 145.2
O=C(COc1ccccc1)/N=C/C1CCC1: 190.1
C=CCCC(=O)/N=C/c1ccc(OC)cc1: 151.8

**C10H13NO (±0.9 kJ/mol)**

CC(C)c1ccccc1/C=N/O: 0.0
CC(C)c1ccccc1/C=N\O: 7.9

**C15H15NO (±3 kJ/mol)**

O=C(NCCc1ccccc1)c1ccccc1: 17.2
C(=C\[C@@H]1CCCO1)/c1ccc2ccccc2n1: 126.7
Cc1ccc([C@@H](C(N)=O)c2ccccc2)cc1: 0.0

**C13H11BrO (±3 kJ/mol)**

Br[C@@H](Oc1ccccc1)c1ccccc1: 7.4
BrCOc1cccc(-c2ccccc2)c1: 0.0